Bond dissociation enthalpies (calculated, isolated molecules, 298.15 K, some bonds left out, from a machine-learned potential, ±0.02 eV):

**O=C(C=C(O)c1ccco1)CCl**

{"bond": "C-Cl", "radicals_formed": "[CH2]C(=O)C=C(O)c1ccco1 + [Cl]", "bond_dissociation_enthalpy_ev": 3.281}
{"bond": "C-C", "radicals_formed": "O=[C]C=C(O)c1ccco1 + [CH2]Cl", "bond_dissociation_enthalpy_ev": 3.672}
{"bond": "C-H", "radicals_formed": "O=C([CH]Cl)C=C(O)c1ccco1 + [H]", "bond_dissociation_enthalpy_ev": 3.890}
{"bond": "O-H", "radicals_formed": "[O]C(=CC(=O)CCl)c1ccco1 + [H]", "bond_dissociation_enthalpy_ev": 4.162}
{"bond": "C-C", "radicals_formed": "O=[C]CCl + [CH]=C(O)c1ccco1", "bond_dissociation_enthalpy_ev": 4.818}
{"bond": "C-O", "radicals_formed": "O=C(C=[C]c1ccco1)CCl + [OH]", "bond_dissociation_enthalpy_ev": 4.975}
{"bond": "C-H", "radicals_formed": "O=C([C]=C(O)c1ccco1)CCl + [H]", "bond_dissociation_enthalpy_ev": 5.110}
{"bond": "C-H", "radicals_formed": "O=C(C=C(O)c1cc[c]o1)CCl + [H]", "bond_dissociation_enthalpy_ev": 5.209}
{"bond": "C-H", "radicals_formed": "O=C(C=C(O)c1c[c]co1)CCl + [H]", "bond_dissociation_enthalpy_ev": 5.218}
{"bond": "C-H", "radicals_formed": "O=C(C=C(O)c1[c]cco1)CCl + [H]", "bond_dissociation_enthalpy_ev": 5.256}

**O=C(C=C(O)c1cccs1)CS**

{"bond": "C-S", "radicals_formed": "[CH2]C(=O)C=C(O)c1cccs1 + [SH]", "bond_dissociation_enthalpy_ev": 2.930}
{"bond": "C-H", "radicals_formed": "O=C([CH]S)C=C(O)c1cccs1 + [H]", "bond_dissociation_enthalpy_ev": 3.491}
{"bond": "C-C", "radicals_formed": "O=[C]C=C(O)c1cccs1 + [CH2]S", "bond_dissociation_enthalpy_ev": 3.539}
{"bond": "S-H", "radicals_formed": "O=C(C=C(O)c1cccs1)C[S] + [H]", "bond_dissociation_enthalpy_ev": 3.799}
{"bond": "O-H", "radicals_formed": "[O]C(=CC(=O)CS)c1cccs1 + [H]", "bond_dissociation_enthalpy_ev": 4.075}
{"bond": "C-C", "radicals_formed": "O=[C]CS + [CH]=C(O)c1cccs1", "bond_dissociation_enthalpy_ev": 4.819}
{"bond": "C-O", "radicals_formed": "O=C(C=[C]c1cccs1)CS + [OH]", "bond_dissociation_enthalpy_ev": 4.841}
{"bond": "C-H", "radicals_formed": "O=C(C=C(O)c1[c]ccs1)CS + [H]", "bond_dissociation_enthalpy_ev": 5.019}
{"bond": "C-H", "radicals_formed": "O=C(C=C(O)c1c[c]cs1)CS + [H]", "bond_dissociation_enthalpy_ev": 5.025}
{"bond": "C-H", "radicals_formed": "O=C([C]=C(O)c1cccs1)CS + [H]", "bond_dissociation_enthalpy_ev": 5.057}
{"bond": "C-H", "radicals_formed": "O=C(C=C(O)c1cc[c]s1)CS + [H]", "bond_dissociation_enthalpy_ev": 5.106}